**Bonds broken and formed (computed, isolated molecules, 298.15 K, bond dissociation enthalpies in kcal/mol, from a machine-learned potential, ±0.6 kcal/mol)**

CN(C)c1ncc(-c2ccccc2)cn1 + hydrogen sulfide, S -> CN(C)c1ncc(S)cn1 + benzene, c1ccccc1: ΔH 8.9 kcal/mol
  broken: C-C in CN(C)c1ncc(-c2ccccc2)cn1 120.9, S-H in hydrogen sulfide, S 90.9
  formed: C-S in CN(C)c1ncc(S)cn1 90.3, C-H in benzene, c1ccccc1 112.6

CN(C)c1ncc(Br)cn1 + hydrogen chloride, Cl -> Clc1ncc(Br)cn1 + dimethylamine, CNC: ΔH 19.6 kcal/mol
  broken: C-N in CN(C)c1ncc(Br)cn1 103.9, Cl-H in hydrogen chloride, Cl 103.0
  formed: C-Cl in Clc1ncc(Br)cn1 93.5, N-H in dimethylamine, CNC 93.8

CN(C)c1ncc(C(N)=O)cn1 + chlorine, ClCl -> CN(C)c1ncc(C(N)=O)c(Cl)n1 + hydrogen chloride, Cl: ΔH -30.3 kcal/mol
  broken: C-H in CN(C)c1ncc(C(N)=O)cn1 108.0, Cl-Cl in chlorine, ClCl 57.8
  formed: C-Cl in CN(C)c1ncc(C(N)=O)c(Cl)n1 93.1, H-Cl in hydrogen chloride, Cl 103.0

CN(C)c1ncc(C=O)cn1 + bromine, BrBr -> O=CBr + CN(C)c1ncc(Br)cn1: ΔH -2.4 kcal/mol
  broken: C-C in CN(C)c1ncc(C=O)cn1 102.9, Br-Br in bromine, BrBr 46.0
  formed: C-Br in O=CBr 67.7, C-Br in CN(C)c1ncc(Br)cn1 83.6